**Conformers, computed (gas phase, atoms numbered as in the SMILES, hydrogens last, from a machine-learned potential, ±0.1 kcal/mol)**

C[C@H]1[C@H](C(=O)OCOc2nnns2)CO[C@]1(CO)P(C)C

| conformer | shape | energy above the lowest (kcal/mol) |
| --- | --- | --- |
| 1 | C2-C3-C4-O5 -61°; C3-C4-O6-C7 -179°; C4-O6-C7-O8 -82°; O6-C7-O8-C9 -180°; C7-O8-C9-N10 3° | 0.00 |
| 2 | C2-C3-C4-O5 -42°; C3-C4-O6-C7 -180°; C4-O6-C7-O8 83°; O6-C7-O8-C9 179°; C7-O8-C9-N10 -2° | 0.08 |
| 3 | C2-C3-C4-O5 -7°; C3-C4-O6-C7 173°; C4-O6-C7-O8 -80°; O6-C7-O8-C9 -73°; C7-O8-C9-N10 -5°; hydrogen bond O18-H···O15 2.14 Å | 2.93 |
| 4 | C2-C3-C4-O5 -11°; C3-C4-O6-C7 172°; C4-O6-C7-O8 -81°; O6-C7-O8-C9 -65°; C7-O8-C9-N10 -170° | 3.48 |

C[C@H]1[C@@H](C(=O)OCOc2nnns2)CO[C@]1(CO)P(C)C

| conformer | shape | energy above the lowest (kcal/mol) |
| --- | --- | --- |
| 1 | C2-C3-C4-O5 -72°; C3-C4-O6-C7 -179°; C4-O6-C7-O8 -82°; O6-C7-O8-C9 175°; C7-O8-C9-N10 5°; hydrogen bond O18-H···O15 2.22 Å | 0.00 |
| 2 | C2-C3-C4-O5 -78°; C3-C4-O6-C7 -172°; C4-O6-C7-O8 80°; O6-C7-O8-C9 70°; C7-O8-C9-N10 6° | 0.19 |
| 3 | C2-C3-C4-O5 103°; C3-C4-O6-C7 -180°; C4-O6-C7-O8 82°; O6-C7-O8-C9 77°; C7-O8-C9-N10 4°; hydrogen bond O18-H···O15 2.27 Å | 0.71 |
| 4 | C2-C3-C4-O5 -32°; C3-C4-O6-C7 -169°; C4-O6-C7-O8 131°; O6-C7-O8-C9 -68°; C7-O8-C9-N10 -1°; hydrogen bond O18-H···O15 2.16 Å | 1.53 |
| 5 | C2-C3-C4-O5 102°; C3-C4-O6-C7 179°; C4-O6-C7-O8 -163°; O6-C7-O8-C9 78°; C7-O8-C9-N10 4° | 1.95 |